Isomers, computed (gas phase, 298.15 K, machine-learned potential, ±1.5 kJ/mol):

C7H13ClOS:

isomer	relative enthalpy (kJ/mol)
CC(C)CC(=O)SCCCl	0
CSCC[C@H](Cl)CC(C)=O	25
CC(C)(C)CC(=S)OCCl	61
C[S@](=O)[C@@H]1CC[C@H](CCl)C1	85
C=C(C)[C@H](Cl)CC[S@@](C)=O	141
C=C(C)CC[C@H](Cl)[S@@](C)=O	144

C10H10N6O2:

isomer	relative enthalpy (kJ/mol)
CC(=O)Nc1cnncc1/N=C/c1c[nH]nc1O	0
CC(=O)Nc1cnncc1/N=C\c1c[nH]nc1O	17